# Conformers, computed (isolated molecules, atoms numbered as in the SMILES, hydrogens last, machine-learned potential, ±0.004 eV)

## NCN(N)c1ccccc1F

conformer,shape,energy above the lowest (eV)
1,H12-N1-C2-N3 57°; N1-C2-N3-N4 -61°; C2-N3-N4-H16 -97°; C2-N3-C5-C6 7°,0.000
2,H12-N1-C2-N3 64°; N1-C2-N3-N4 -61°; C2-N3-N4-H16 102°; C2-N3-C5-C6 1°,0.012
3,H12-N1-C2-N3 62°; N1-C2-N3-N4 -63°; C2-N3-N4-H16 -155°; C2-N3-C5-C6 -123°,0.027
4,H12-N1-C2-N3 57°; N1-C2-N3-N4 64°; C2-N3-N4-H16 -41°; C2-N3-C5-C6 120°,0.038
5,H12-N1-C2-N3 -90°; N1-C2-N3-N4 -59°; C2-N3-N4-H16 -74°; C2-N3-C5-C6 -179°,0.051

## NCN(O)[C@H]1CC[C@H](C=O)N1

conformer,shape,energy above the lowest (eV)
1,H12-N1-C2-N3 -55°; N1-C2-N3-O4 -72°; C2-N3-O4-H16 171°; C2-N3-C5-C6 63°; C7-C8-C9-O10 -120°,0.000
2,H12-N1-C2-N3 -54°; N1-C2-N3-O4 -70°; C2-N3-O4-H16 118°; C2-N3-C5-C6 67°; C7-C8-C9-O10 111°,0.004
3,H12-N1-C2-N3 -52°; N1-C2-N3-O4 -72°; C2-N3-O4-H16 122°; C2-N3-C5-C6 -76°; C7-C8-C9-O10 -113°,0.041
4,H12-N1-C2-N3 162°; N1-C2-N3-O4 -65°; C2-N3-O4-H16 61°; C2-N3-C5-C6 74°; C7-C8-C9-O10 112°; hydrogen bond O4-H···N1 2.23 Å,0.049
5,H12-N1-C2-N3 -62°; N1-C2-N3-O4 48°; C2-N3-O4-H16 119°; C2-N3-C5-C6 -72°; C7-C8-C9-O10 -117°; hydrogen bond N1-H···N11 2.26 Å,0.057

## NCN(O)[C@H]1CC[C@@H](C=O)N1

conformer,shape,energy above the lowest (eV)
1,H12-N1-C2-N3 63°; N1-C2-N3-O4 57°; C2-N3-O4-H16 150°; C2-N3-C5-C6 82°; C7-C8-C9-O10 121°; hydrogen bond O4-H···O10 2.05 Å,0.000
2,H12-N1-C2-N3 -58°; N1-C2-N3-O4 -71°; C2-N3-O4-H16 127°; C2-N3-C5-C6 173°; C7-C8-C9-O10 112°; hydrogen bond N11-H···O10 2.17 Å,0.022
3,H12-N1-C2-N3 50°; N1-C2-N3-O4 -167°; C2-N3-O4-H16 151°; C2-N3-C5-C6 74°; C7-C8-C9-O10 125°; hydrogen bond O4-H···O10 2.04 Å,0.050
4,H12-N1-C2-N3 160°; N1-C2-N3-O4 -64°; C2-N3-O4-H16 58°; C2-N3-C5-C6 174°; C7-C8-C9-O10 112°; hydrogen bond O4-H···N1 2.18 Å; hydrogen bond N11-H···O10 2.18 Å,0.066

## NCN(O)c1cnnc(CCc2ccccc2)c1NO

conformer,shape,energy above the lowest (eV)
1,H21-N1-C2-N3 96°; N1-C2-N3-O4 72°; C2-N3-O4-H25 -82°; C2-N3-C5-C6 -106°; N8-C9-C10-C11 -85°; hydrogen bond O4-H···O20 1.77 Å; hydrogen bond O20-H···N1 1.73 Å,0.000
2,H21-N1-C2-N3 59°; N1-C2-N3-O4 69°; C2-N3-O4-H25 -131°; C2-N3-C5-C6 -96°; N8-C9-C10-C11 -82°,0.049
3,H21-N1-C2-N3 58°; N1-C2-N3-O4 -58°; C2-N3-O4-H25 -125°; C2-N3-C5-C6 -104°; N8-C9-C10-C11 -96°,0.074
4,H21-N1-C2-N3 57°; N1-C2-N3-O4 -57°; C2-N3-O4-H25 -125°; C2-N3-C5-C6 -103°; N8-C9-C10-C11 -106°,0.088
5,H21-N1-C2-N3 59°; N1-C2-N3-O4 -66°; C2-N3-O4-H25 -158°; C2-N3-C5-C6 26°; N8-C9-C10-C11 -60°,0.152

## NCN(O)c1nccc(Br)n1

conformer,shape,energy above the lowest (eV)
1,H12-N1-C2-N3 55°; N1-C2-N3-O4 -69°; C2-N3-O4-H16 153°; C2-N3-C5-N6 -150°; hydrogen bond O4-H···N6 1.91 Å,0.000
2,H12-N1-C2-N3 56°; N1-C2-N3-O4 -69°; C2-N3-O4-H16 154°; C2-N3-C5-N6 31°; hydrogen bond O4-H···N11 1.92 Å,0.012
3,H12-N1-C2-N3 -59°; N1-C2-N3-O4 66°; C2-N3-O4-H16 150°; C2-N3-C5-N6 -147°; hydrogen bond O4-H···N6 1.89 Å,0.046
4,H12-N1-C2-N3 57°; N1-C2-N3-O4 -141°; C2-N3-O4-H16 -154°; C2-N3-C5-N6 154°; hydrogen bond O4-H···N6 1.92 Å,0.075
5,H12-N1-C2-N3 57°; N1-C2-N3-O4 -140°; C2-N3-O4-H16 -155°; C2-N3-C5-N6 -27°; hydrogen bond O4-H···N11 1.93 Å,0.090

## NCN(O)c1nsc(OC(F)(F)F)n1

conformer,shape,energy above the lowest (eV)
1,H15-N1-C2-N3 -66°; N1-C2-N3-O4 -66°; C2-N3-O4-H19 142°; C2-N3-C5-N6 -142°; S7-C8-O9-C10 177°; hydrogen bond O4-H···N6 1.97 Å,0.000
2,H15-N1-C2-N3 -64°; N1-C2-N3-O4 -61°; C2-N3-O4-H19 -133°; C2-N3-C5-N6 18°; S7-C8-O9-C10 178°,0.005
3,H15-N1-C2-N3 -59°; N1-C2-N3-O4 -64°; C2-N3-O4-H19 -132°; C2-N3-C5-N6 137°; S7-C8-O9-C10 -180°; hydrogen bond O4-H···N6 1.96 Å,0.036
4,H15-N1-C2-N3 -66°; N1-C2-N3-O4 -65°; C2-N3-O4-H19 141°; C2-N3-C5-N6 -141°; S7-C8-O9-C10 -28°; hydrogen bond O4-H···N6 1.97 Å,0.056
5,H15-N1-C2-N3 -59°; N1-C2-N3-O4 -65°; C2-N3-O4-H19 -132°; C2-N3-C5-N6 137°; S7-C8-O9-C10 1°; hydrogen bond O4-H···N6 1.96 Å,0.101